**Geometry (computed, isolated molecules, Å, at the energy minimum)**

26
C12H11NOS
C -1.633 1.087 -1.540
C 0.377 1.536 1.052
H -3.631 -2.114 -1.939
C -3.064 -1.202 -1.806
H 1.899 -2.309 0.662
C -2.861 -0.685 -0.532
H -1.501 0.930 -3.677
N -2.589 -0.638 -2.919
H 1.096 2.335 1.173
C -2.132 0.490 -0.389
C 2.132 -0.191 0.978
H -1.052 1.995 -1.481
C 4.601 -0.408 1.128
H -2.832 1.665 1.247
C -1.941 1.100 0.975
S 3.467 0.876 1.228
H 0.018 -0.528 0.780
C 0.749 0.254 0.936
C 3.986 -1.606 0.915
C -1.885 0.486 -2.767
C 2.572 -1.481 0.829
H -1.794 0.316 1.723
H -3.267 -1.198 0.330
H 5.653 -0.205 1.233
O -0.883 2.036 1.039
H 4.519 -2.540 0.823
SMILES: C(=C\c1cccs1)/OCc1ccncc1

46
C17H24ClN3O
C -1.352 2.454 -3.213
H 2.957 -3.583 5.477
N -1.075 -0.309 0.191
C -2.070 1.132 -2.925
N -2.518 1.091 -1.567
C 2.188 -3.099 4.891
H 0.892 1.897 -4.832
C 1.173 2.038 -3.784
H 1.046 0.767 0.733
C 1.750 -0.104 2.569
H -3.534 -0.685 -1.789
H -1.642 3.303 -2.597
C 1.171 -0.235 1.152
H 0.897 4.186 -3.812
H -0.556 -0.460 -2.479
H 0.658 -4.493 5.457
C 0.204 -1.848 3.384
H 0.240 1.829 -1.857
C 2.493 -1.966 4.142
H 3.501 -1.571 4.142
H 1.962 3.617 -2.529
C -0.756 0.375 -3.144
H -3.252 1.774 -1.422
H 2.539 3.676 -4.193
H -0.669 0.061 -4.182
H -0.030 -1.985 0.718
O -2.342 -2.151 -0.248
H 1.882 -0.753 0.510
C -0.020 1.717 -2.911
C -2.118 -0.962 -0.379
H 2.814 0.127 2.522
H 1.266 0.741 3.068
C -0.788 -1.142 2.508
C 1.508 -1.338 3.390
H -1.097 -3.390 4.102
C -0.093 -2.987 4.123
C 1.673 3.460 -3.569
H -1.035 0.688 0.071
H -1.426 2.712 -4.268
C 0.894 -3.609 4.882
Cl -3.417 0.693 -4.072
H 1.973 1.325 -3.575
C -0.179 -0.980 1.111
N -2.972 -0.159 -1.133
H -1.720 -1.700 2.430
H -1.020 -0.150 2.911
SMILES: CC[C@@H]1C[C@@](Cl)(NNC(=O)N[C@H]2CCc3ccccc3C2)C1